**Bonds broken and formed, computed (isolated molecules, 298.15 K, bond dissociation enthalpies in kcal/mol, from a machine-learned potential, ±0.4 kcal/mol)**

C1=COCC1 + methane (C) -> CC1C=COC1 + hydrogen ([H][H]); broken C-H in C1=COCC1 82.3, C-H in methane (C) 104.7; formed C-C in CC1C=COC1 71.9, H-H in hydrogen ([H][H]) 104.1; ΔH 187.0 - 176.0 = 11.0 kcal/mol